Calculated acidities (gas phase, 298.15 K, from a machine-learned potential, ±0.02 eV)

N#Cc1cc2cccc(O)c2[nH]1:

ion formed	atom	deprotonation enthalpy (eV)
N#Cc1cc2cccc(O)c2[n-]1	N	14.195
N#Cc1cc2cccc([O-])c2[nH]1	O	14.498

ON=Cc1ccnc2ncncc12:

ion formed	atom	deprotonation enthalpy (eV)
[O-]N=Cc1ccnc2ncncc12	O	14.479